**Effects of one substituent (calculated, isolated molecules, 298.15 K, machine-learned potential, ±0.5 kcal/mol)**

Bond dissociation enthalpy:

substituent	molecule	product	bond dissociation enthalpy (kcal/mol)
carboxy	CNC(=O)NCC(=O)O	CNC([NH])=O + [CH2]C(=O)O	86.4
methylsulfonyl	CNC(=O)NCS(C)(=O)=O	CNC([NH])=O + [CH2]S(C)(=O)=O	95.0
carbamoyl	CNC(=O)NCC(N)=O	CNC([NH])=O + [CH2]C(N)=O	89.0
isopropyl	CNC(=O)NCC(C)C	CNC([NH])=O + [CH2]C(C)C	90.8
acetamido	CNC(=O)NCNC(C)=O	CNC([NH])=O + [CH2]NC(C)=O	89.5

Hydrogenation of the C#C bond to C=C with [H][H]:

substituent	molecule	product	reaction enthalpy (kcal/mol)
4-methylphenyl	Cc1ccc(C#CCCO)cc1	Cc1ccc(C=CCCO)cc1	-39.0
fluoromethyl	OCCC#CCF	OCCC=CCF	-41.4
methoxycarbonyl	COC(=O)C#CCCO	COC(=O)C=CCCO	-45.1
chloromethyl	OCCC#CCCl	OCCC=CCCl	-41.6
H	C#CCCO	C=CCCO	-40.0

Proton affinity:

substituent	molecule	product	proton affinity (kcal/mol)
cyano	N#CCC(=O)OC(=O)CC#N	N#CCC(=O)OC(=[OH+])CC#N	178.3
dimethylphosphino	CP(C)CC(=O)OC(=O)CC#N	CP(C)CC(=[OH+])OC(=O)CC#N	196.4
H	CC(=O)OC(=O)CC#N	CC(=[OH+])OC(=O)CC#N	187.3
formyl	N#CCC(=O)OC(=O)CC=O	N#CCC(=O)OC(=[OH+])CC=O	193.7
propargyl	C#CCCC(=O)OC(=O)CC#N	C#CCCC(=[OH+])OC(=O)CC#N	190.1